**Deprotonation enthalpies of N#Cc1cnc(S)nc1 (computed, gas phase, 298.15 K, machine-learned potential, ±2 kJ/mol)**

ion formed: atom; deprotonation enthalpy (kJ/mol)
- N#Cc1cnc([S-])nc1: S; 1358.3